## Bond dissociation enthalpies (computed, gas phase, 298.15 K, some bonds left out, from a machine-learned potential, ±0.5 kcal/mol)

### C#CN1C=CC=CC1

bond  radicals formed                        bond dissociation enthalpy (kcal/mol)
C-N   [C]#C + C1=CC[N]C=C1                   94.2
C-H   [C]#CN1C=CC=CC1 + hydrogen atom, [H]   114.0
C-H   C#CN1[C]=CC=CC1 + hydrogen atom, [H]   111.2
C-H   C#CN1C=[C]C=CC1 + hydrogen atom, [H]   115.8
C-H   C#CN1C=CC=[C]C1 + hydrogen atom, [H]   112.1
C-H   C#CN1[CH]C=CC=C1 + hydrogen atom, [H]  69.2

### OC1CCCC1S

bond  radicals formed                       bond dissociation enthalpy (kcal/mol)
C-O   hydroxyl radical, [OH] + SC1[CH]CCC1  94.6
C-S   OC1[CH]CCC1 + sulfanyl radical, [SH]  74.3
O-H   [O]C1CCCC1S + hydrogen atom, [H]      106.4
C-H   O[C]1CCCC1S + hydrogen atom, [H]      92.9
C-H   OC1[CH]CCC1S + hydrogen atom, [H]     98.4
C-H   OC1C[CH]CC1S + hydrogen atom, [H]     96.9
C-H   OC1CC[CH]C1S + hydrogen atom, [H]     96.6
C-H   OC1CCC[C]1S + hydrogen atom, [H]      92.3
S-H   OC1CCCC1[S] + hydrogen atom, [H]      87.1

### CSC1CCCSCC1

bond  radicals formed                       bond dissociation enthalpy (kcal/mol)
C-S   methyl radical, [CH3] + [S]C1CCCSCC1  70.9
C-S   C[S] + [CH]1CCCSCC1                   69.2
C-H   [CH2]SC1CCCSCC1 + hydrogen atom, [H]  92.6
C-H   CS[C]1CCCSCC1 + hydrogen atom, [H]    90.2
C-H   CSC1[CH]CCSCC1 + hydrogen atom, [H]   95.7
C-H   CSC1C[CH]CSCC1 + hydrogen atom, [H]   96.6
C-H   CSC1CC[CH]SCC1 + hydrogen atom, [H]   92.6
C-H   CSC1C[CH]SCCC1 + hydrogen atom, [H]   90.7
C-H   CSC1[CH]CSCCC1 + hydrogen atom, [H]   95.3

### CC(=O)NCN=CCO

bond  radicals formed                            bond dissociation enthalpy (kcal/mol)
C-C   methyl radical, [CH3] + O=[C]NCN=CCO       89.3
C-N   acetyl radical, C[C]=O + [NH]CN=CCO        96.2
C-N   CC([NH])=O + [CH2]N=CCO                    86.6
C-N   [CH2]NC(C)=O + [N]=CCO                     74.0
C-C   [CH]=NCNC(C)=O + [CH2]O                    91.6
C-O   [CH2]C=NCNC(C)=O + hydroxyl radical, [OH]  85.6
C-H   [CH2]C(=O)NCN=CCO + hydrogen atom, [H]     98.5
N-H   CC(=O)[N]CN=CCO + hydrogen atom, [H]       109.3
C-H   CC(=O)N[CH]N=CCO + hydrogen atom, [H]      81.3
C-H   CC(=O)NCN=[C]CO + hydrogen atom, [H]       100.8
C-H   CC(=O)NCN=C[CH]O + hydrogen atom, [H]      79.3
O-H   CC(=O)NCN=CC[O] + hydrogen atom, [H]       108.8

### NCc1cccnn1

bond  radicals formed                       bond dissociation enthalpy (kcal/mol)
C-N   amino radical, [NH2] + [CH2]c1cccnn1  75.7
C-C   [CH2]N + [c]1cccnn1                   93.9
N-H   [NH]Cc1cccnn1 + hydrogen atom, [H]    99.6
C-H   N[CH]c1cccnn1 + hydrogen atom, [H]    76.7
C-H   NCc1[c]ccnn1 + hydrogen atom, [H]     111.1
C-H   NCc1c[c]cnn1 + hydrogen atom, [H]     111.1
C-H   NCc1cc[c]nn1 + hydrogen atom, [H]     108.8

### NCC(=O)NCC(=O)O

bond  radicals formed                            bond dissociation enthalpy (kcal/mol)
C-N   amino radical, [NH2] + [CH2]C(=O)NCC(=O)O  84.0
C-C   [CH2]N + O=[C]NCC(=O)O                     83.2
C-N   NC[C]=O + [NH]CC(=O)O                      97.8
C-N   [NH]C(=O)CN + [CH2]C(=O)O                  93.4
C-C   [CH2]NC(=O)CN + O=[C]O                     85.5
C-O   NCC(=O)NC[C]=O + hydroxyl radical, [OH]    109.9
N-H   [NH]CC(=O)NCC(=O)O + hydrogen atom, [H]    100.2
C-H   N[CH]C(=O)NCC(=O)O + hydrogen atom, [H]    86.9
N-H   NCC(=O)[N]CC(=O)O + hydrogen atom, [H]     110.5
C-H   NCC(=O)N[CH]C(=O)O + hydrogen atom, [H]    83.7
O-H   NCC(=O)NCC([O])=O + hydrogen atom, [H]     110.7